## Computed bonds broken and formed (gas phase, 298.15 K, bond dissociation enthalpies in kJ/mol, ±1.9 kJ/mol)

N#CCC#CCF + N (ammonia) -> NF + CC#CCC#N
Broken: F-C in N#CCC#CCF 408.5, N-H in N (ammonia) 448.6
Formed: F-N in NF 291.8, C-H in CC#CCC#N 384.5
ΔH = 857.1 - 676.3 = 180.8 kJ/mol

NC#CCCCO + [H][H] (hydrogen) -> CCC#CN + CO (methanol)
Broken: C-C in NC#CCCCO 369.3, H-H in [H][H] (hydrogen) 435.4
Formed: C-H in CCC#CN 427.2, C-H in CO (methanol) 401.6
ΔH = 804.7 - 828.8 = -24.1 kJ/mol